Tautomeric equilibria (computed, isolated molecules, 298.15 K, from a machine-learned potential, ±0.3 kcal/mol)

tautomer A,tautomer B,ΔH (A to B) (kcal/mol),ΔG (A to B) (kcal/mol)
COC(=O)C(C)=N,C=C(N)C(=O)OC,1.3,1.7
COC(=O)CC=N,COC(O)=CC=N,8.6,10.5
COC(=O)CC=N,COC(=O)C=CN,-8.5,-8.1
COCC(=N)CC(C)(C)C,COCC(N)=CC(C)(C)C,3.5,3.4
COCC(=N)CC(C)(C)C,COC=C(N)CC(C)(C)C,1.2,1.0